Computed effects of one substituent (isolated molecules, 298.15 K, ±0.5 kcal/mol):

Bond dissociation enthalpy

substituent: molecule; product; bond dissociation enthalpy (kcal/mol)
- methylthio: CSC(O)C(=O)OCF; CSC(O)C([O])=O + [CH2]F; 90.4
- aminomethyl: NCC(O)C(=O)OCF; NCC(O)C([O])=O + [CH2]F; 93.3
- acetoxy: CC(=O)OC(O)C(=O)OCF; CC(=O)OC(O)C([O])=O + [CH2]F; 94.5
- acetyl: CC(=O)C(O)C(=O)OCF; CC(=O)C(O)C([O])=O + [CH2]F; 94.5
- methoxycarbonyl: COC(=O)C(O)C(=O)OCF; COC(=O)C(O)C([O])=O + [CH2]F; 94.6
- acetamido: CC(=O)NC(O)C(=O)OCF; CC(=O)NC(O)C([O])=O + [CH2]F; 94.8
- formyl: O=CC(O)C(=O)OCF; [O]C(=O)C(O)C=O + [CH2]F; 94.9
- carbamoyl: NC(=O)C(O)C(=O)OCF; NC(=O)C(O)C([O])=O + [CH2]F; 95.1
- benzyl: O=C(OCF)C(O)Cc1ccccc1; [O]C(=O)C(O)Cc1ccccc1 + [CH2]F; 95.5
- carboxy: O=C(O)C(O)C(=O)OCF; [O]C(=O)C(O)C(=O)O + [CH2]F; 95.6
- methyl: CC(O)C(=O)OCF; CC(O)C([O])=O + [CH2]F; 95.7
- ethyl: CCC(O)C(=O)OCF; CCC(O)C([O])=O + [CH2]F; 96.0
- isopropyl: CC(C)C(O)C(=O)OCF; CC(C)C(O)C([O])=O + [CH2]F; 96.0
- vinyl: C=CC(O)C(=O)OCF; C=CC(O)C([O])=O + [CH2]F; 96.3
- H: O=C(CO)OCF; [O]C(=O)CO + [CH2]F; 96.5
- hydroxymethyl: O=C(OCF)C(O)CO; [O]C(=O)C(O)CO + [CH2]F; 96.9
- trifluoromethyl: O=C(OCF)C(O)C(F)(F)F; [O]C(=O)C(O)C(F)(F)F + [CH2]F; 97.0
- nitro: O=C(OCF)C(O)[N+](=O)[O-]; [O]C(=O)C(O)[N+](=O)[O-] + [CH2]F; 97.5
- methylsulfonyl: CS(=O)(=O)C(O)C(=O)OCF; CS(=O)(=O)C(O)C([O])=O + [CH2]F; 97.7
- cyano: N#CC(O)C(=O)OCF; N#CC(O)C([O])=O + [CH2]F; 98.1

Deprotonation enthalpy

substituent: molecule; product; deprotonation enthalpy (kcal/mol)
- carboxymethyl: CC(=O)CC(O)CC(=O)O; CC(=O)[CH-]C(O)CC(=O)O; 341.2
- 4-nitrophenyl: CC(=O)CC(O)c1ccc([N+](=O)[O-])cc1; CC(=O)[CH-]C(O)c1ccc([N+](=O)[O-])cc1; 344.4
- 4-cyanophenyl: CC(=O)CC(O)c1ccc(C#N)cc1; CC(=O)[CH-]C(O)c1ccc(C#N)cc1; 345.2
- trifluoromethyl: CC(=O)CC(O)C(F)(F)F; CC(=O)[CH-]C(O)C(F)(F)F; 346.0
- phenoxy: CC(=O)CC(O)Oc1ccccc1; CC(=O)[CH-]C(O)Oc1ccccc1; 346.7
- mercapto: CC(=O)CC(O)S; CC(=O)[CH-]C(O)S; 347.8
- acetamido: CC(=O)CC(O)NC(C)=O; CC(=O)[CH-]C(O)NC(C)=O; 348.7
- methylthio: CSC(O)CC(C)=O; CSC(O)[CH-]C(C)=O; 349.2
- 2-oxopropyl: CC(=O)CC(O)CC(C)=O; CC(=O)[CH-]C(O)CC(C)=O; 350.0
- dimethylphosphino: CC(=O)CC(O)P(C)C; CC(=O)[CH-]C(O)P(C)C; 350.9
- fluoromethyl: CC(=O)CC(O)CF; CC(=O)[CH-]C(O)CF; 351.6
- ethynyl: C#CC(O)CC(C)=O; C#CC(O)[CH-]C(C)=O; 353.2
- isopropenyl: C=C(C)C(O)CC(C)=O; C=C(C)C(O)[CH-]C(C)=O; 353.5
- 2-furyl: CC(=O)CC(O)c1ccco1; CC(=O)[CH-]C(O)c1ccco1; 353.6
- tert-butyl: CC(=O)CC(O)C(C)(C)C; CC(=O)[CH-]C(O)C(C)(C)C; 354.0
- propynyl: CC#CC(O)CC(C)=O; CC#CC(O)[CH-]C(C)=O; 355.4
- trimethylsilyl: CC(=O)CC(O)[Si](C)(C)C; CC(=O)[CH-]C(O)[Si](C)(C)C; 355.5
- cyclobutyl: CC(=O)CC(O)C1CCC1; CC(=O)[CH-]C(O)C1CCC1; 356.7
- cyclopropyl: CC(=O)CC(O)C1CC1; CC(=O)[CH-]C(O)C1CC1; 356.8
- ethyl: CCC(O)CC(C)=O; CCC(O)[CH-]C(C)=O; 357.2

substituent: molecule; product; deprotonation enthalpy (kcal/mol)
- nitro: COCNC[N+](=O)[O-]; COCN[CH-][N+](=O)[O-]; 355.1
- formyl: COCNCC=O; COCN[CH-]C=O; 358.4
- acetyl: COCNCC(C)=O; COCN[CH-]C(C)=O; 362.0
- methylsulfonyl: COCNCS(C)(=O)=O; COCN[CH-]S(C)(=O)=O; 365.0
- carboxy: COCNCC(=O)O; COCN[CH-]C(=O)O; 365.1
- methoxycarbonyl: COCNCC(=O)OC; COCN[CH-]C(=O)OC; 369.2
- cyano: COCNCC#N; COCN[CH-]C#N; 371.0
- carbamoyl: COCNCC(N)=O; COCN[CH-]C(N)=O; 374.2